Computed conformers (gas phase, atoms numbered as in the SMILES, hydrogens last, ±0.1 kcal/mol)

**C[Si](C)(C)C(=O)/C=C/[C@H](O)c1ccc(F)cc1**

| conformer | shape | relative energy (kcal/mol) |
| --- | --- | --- |
| 1 | C1-Si2-C5-O6 -1°; Si2-C5-C7-C8 2°; C7-C8-C9-O10 -123°; C8-C9-O10-H30 57°; C8-C9-C11-C12 -73° | 0.00 |
| 2 | C1-Si2-C5-O6 -1°; Si2-C5-C7-C8 5°; C7-C8-C9-O10 -119°; C8-C9-O10-H30 57°; C8-C9-C11-C12 117° | 0.01 |
| 3 | C1-Si2-C5-O6 -1°; Si2-C5-C7-C8 3°; C7-C8-C9-O10 -123°; C8-C9-O10-H30 58°; C8-C9-C11-C12 101° | 0.02 |
| 4 | C1-Si2-C5-O6 9°; Si2-C5-C7-C8 177°; C7-C8-C9-O10 3°; C8-C9-O10-H30 -173°; C8-C9-C11-C12 68° | 0.87 |
| 5 | C1-Si2-C5-O6 -80°; Si2-C5-C7-C8 178°; C7-C8-C9-O10 -123°; C8-C9-O10-H30 52°; C8-C9-C11-C12 -83° | 1.90 |

**CC(=O)[C@H](C=O)/C=C/CCl**

| conformer | shape | relative energy (kcal/mol) |
| --- | --- | --- |
| 1 | C1-C2-C4-C5 -85°; C2-C4-C5-O6 92°; C2-C4-C7-C8 -135°; C7-C8-C9-Cl10 118° | 0.00 |
| 2 | C1-C2-C4-C5 104°; C2-C4-C5-O6 -120°; C2-C4-C7-C8 -103°; C7-C8-C9-Cl10 -114° | 0.14 |
| 3 | C1-C2-C4-C5 -76°; C2-C4-C5-O6 1°; C2-C4-C7-C8 -141°; C7-C8-C9-Cl10 117° | 0.35 |
| 4 | C1-C2-C4-C5 -78°; C2-C4-C5-O6 0°; C2-C4-C7-C8 -143°; C7-C8-C9-Cl10 -120° | 0.55 |

**C/C=N\C(=O)CC1CC1**

| conformer | shape | relative energy (kcal/mol) |
| --- | --- | --- |
| 1 | C2-N3-C4-O5 74°; N3-C4-C6-C7 86°; C4-C6-C7-C8 -85° | 0.00 |
| 2 | C2-N3-C4-O5 -73°; N3-C4-C6-C7 -167°; C4-C6-C7-C8 157° | 0.24 |
| 3 | C2-N3-C4-O5 -77°; N3-C4-C6-C7 164°; C4-C6-C7-C8 -89° | 0.40 |
| 4 | C2-N3-C4-O5 -74°; N3-C4-C6-C7 -135°; C4-C6-C7-C8 156° | 0.46 |

**COC(=O)C[C@](N)(O)C(=O)O**

| conformer | shape | relative energy (kcal/mol) |
| --- | --- | --- |
| 1 | C1-O2-C3-O4 1°; O2-C3-C5-C6 122°; C3-C5-C6-N7 68°; C5-C6-N7-H17 -161°; C5-C6-O8-H19 -91°; hydrogen bond N7-H···O4 2.09 Å; hydrogen bond O8-H···O10 2.15 Å; hydrogen bond O11-H···N7 1.98 Å | 0.00 |
| 2 | C1-O2-C3-O4 1°; O2-C3-C5-C6 121°; C3-C5-C6-N7 -41°; C5-C6-N7-H17 180°; C5-C6-O8-H19 -140°; hydrogen bond O8-H···O10 1.95 Å; hydrogen bond O11-H···O4 1.67 Å | 0.33 |
| 3 | C1-O2-C3-O4 1°; O2-C3-C5-C6 155°; C3-C5-C6-N7 180°; C5-C6-N7-H17 176°; C5-C6-O8-H19 -45°; hydrogen bond O8-H···O4 1.89 Å; hydrogen bond O11-H···O8 1.99 Å | 1.69 |
| 4 | C1-O2-C3-O4 -2°; O2-C3-C5-C6 -65°; C3-C5-C6-N7 76°; C5-C6-N7-H17 -44°; C5-C6-O8-H19 -88°; hydrogen bond O8-H···O10 2.17 Å; hydrogen bond O11-H···N7 1.98 Å | 1.94 |
| 5 | C1-O2-C3-O4 1°; O2-C3-C5-C6 143°; C3-C5-C6-N7 173°; C5-C6-N7-H17 -77°; C5-C6-O8-H19 -36°; hydrogen bond O8-H···O4 1.87 Å | 2.12 |